Distorted molecules, calculated positions (Å) and forces (meV/Å, ±9). Atoms in the order of the SMILES, hydrogens last

CC(=O)/C=N\CC1CCC1

Energy above the relaxed shape: 9966 meV

atom x y z Fx Fy Fz
C1 -2.473 0.574 3.214 -1913 -7265 -715
C2 -1.517 0.607 2.085 -4397 -18653 7686
O3 -1.283 1.445 1.504 5203 19131 -11592
C4 -1.175 -0.900 1.371 -3669 6333 22122
N5 -1.027 -1.178 0.337 4279 -5693 -19862
C6 -0.580 -0.244 -0.994 1299 10028 16234
C7 0.830 0.082 -0.906 -228 1320 4532
C8 1.221 0.710 -2.138 3807 5363 -2590
C9 2.689 -0.011 -2.003 -4280 -1917 -6242
C10 1.862 -0.917 -1.176 2939 -7218 2381
H11 -2.090 -0.169 3.950 -263 1413 363
H12 -3.557 -0.014 2.936 3002 1579 149
H13 -2.702 1.520 3.340 -1009 4387 2018
H14 -1.372 -1.477 2.349 94 -1225 -1543
H15 -1.220 0.609 -0.553 796 -739 -2393
H16 -0.854 -0.832 -1.552 -4982 -9736 -11256
H17 1.154 0.701 0.177 -1197 -1457 -3287
H18 1.379 1.849 -2.219 -429 -1287 791
H19 0.629 0.611 -3.028 -264 -1278 -354
H20 3.116 -0.279 -3.052 -520 -110 2164
H21 3.271 0.612 -1.541 3355 3317 2771
H22 1.492 -1.837 -1.839 518 1947 1446
H23 2.517 -1.526 -0.159 -2142 1761 -2822

COC(CF)(CF)OC

Energy above the relaxed shape: 250 meV

atom x y z Fx Fy Fz
C1 -1.138 -1.691 0.556 -8 7 -8
O2 -0.539 -0.965 -0.506 -5 -16 -9
C3 -0.135 0.330 -0.188 320 -175 -30
C4 -1.253 1.186 0.405 28 -2 12
F5 -2.375 1.126 -0.398 6 -5 -9
C6 0.319 0.959 -1.496 -14 -17 -24
F7 1.247 0.172 -2.148 9 4 41
O8 0.832 0.366 0.828 440 -30 666
C9 2.086 -0.339 0.632 -2578 401 -5561
H10 -0.536 -1.633 1.463 5 2 4
H11 -2.147 -1.331 0.760 -2 -1 1
H12 -1.192 -2.722 0.223 2 -6 -1
H13 -0.929 2.222 0.474 4 7 2
H14 -1.507 0.820 1.396 -6 -4 17
H15 0.778 1.925 -1.287 8 2 4
H16 -0.542 1.081 -2.150 3 5 5
H17 2.548 -0.442 1.512 1524 -287 3240
H18 1.843 -1.309 0.126 415 583 735
H19 2.678 0.233 -0.128 -147 -468 913